Electron affinities of radicals (computed, isolated molecules, 298.15 K, from a machine-learned potential, ±0.5 kcal/mol)

| radical | anion | electron affinity (kcal/mol) |
| --- | --- | --- |
| [NH]CNC(=O)C(N)C=O | [NH-]CNC(=O)C(N)C=O | 35.8 |
| NC[N]C(=O)C(N)C=O | NC[N-]C(=O)C(N)C=O | 78.8 |
| NCNC(=O)[C](N)C=O | NCNC(=O)[C-](N)C=O | 49.7 |
| C=CCC=CC([O])=O | C=CCC=CC(=O)[O-] | 79.7 |
| [CH2]S(=O)(=O)C(O)S | [CH2-]S(=O)(=O)C(O)S | 65.1 |
| CS(=O)(=O)[C](O)S | CS(=O)(=O)[C-](O)S | 45.3 |
| CS(=O)(=O)C([O])S | CS(=O)(=O)C([O-])S | 83.3 |
| CS(=O)(=O)C(O)[S] | CS(=O)(=O)C(O)[S-] | 75.2 |
| [NH]CC1CCN(N)C1 | [NH-]CC1CCN(N)C1 | 22.1 |
| [NH]N1CCC(CN)C1 | [NH-]N1CCC(CN)C1 | 5.3 |